Conformers (computed, isolated molecules, atoms numbered as in the SMILES, hydrogens last, from a machine-learned potential, ±0.4 kJ/mol)

CN(C)[C@H](Cl)[C@@H](CO)[Si@@](C)(C[Si](C)(C)C)C(=O)c1nnno1:

| conformer | shape | energy above the lowest (kJ/mol) |
| --- | --- | --- |
| 1 | C1-N2-C4-Cl5 -73°; N2-C4-C6-C7 172°; C4-C6-C7-O8 168°; C6-C7-O8-H33 174°; C4-C6-Si9-C10 148° | 0.0 |
| 2 | C1-N2-C4-Cl5 -72°; N2-C4-C6-C7 -176°; C4-C6-C7-O8 66°; C6-C7-O8-H33 100°; C4-C6-Si9-C10 -36°; hydrogen bond O8-H···O17 2.04 Å | 3.3 |
| 3 | C1-N2-C4-Cl5 -66°; N2-C4-C6-C7 171°; C4-C6-C7-O8 54°; C6-C7-O8-H33 -86°; C4-C6-Si9-C10 -176° | 5.8 |
| 4 | C1-N2-C4-Cl5 -63°; N2-C4-C6-C7 174°; C4-C6-C7-O8 46°; C6-C7-O8-H33 -86°; C4-C6-Si9-C10 -84° | 10.1 |
| 5 | C1-N2-C4-Cl5 60°; N2-C4-C6-C7 166°; C4-C6-C7-O8 163°; C6-C7-O8-H33 70°; C4-C6-Si9-C10 -77° | 13.5 |

CN(C)C(F)(F)[C@](C)(N)OB(OCCO)c1cnc(F)s1:

| conformer | shape | energy above the lowest (kJ/mol) |
| --- | --- | --- |
| 1 | C1-N2-C4-F5 -60°; N2-C4-C7-C8 -49°; C4-C7-N9-H31 71°; C4-C7-O10-B11 168°; C7-O10-B11-O12 -180° | 0.0 |
| 2 | C1-N2-C4-F5 -90°; N2-C4-C7-C8 -179°; C4-C7-N9-H31 167°; C4-C7-O10-B11 56°; C7-O10-B11-O12 -136° | 6.0 |
| 3 | C1-N2-C4-F5 -175°; N2-C4-C7-C8 -96°; C4-C7-N9-H31 -65°; C4-C7-O10-B11 55°; C7-O10-B11-O12 20°; hydrogen bond N9-H···O12 2.27 Å | 7.0 |
| 4 | C1-N2-C4-F5 -177°; N2-C4-C7-C8 -96°; C4-C7-N9-H31 -64°; C4-C7-O10-B11 55°; C7-O10-B11-O12 23°; hydrogen bond N9-H···O12 2.30 Å | 7.5 |
| 5 | C1-N2-C4-F5 -158°; N2-C4-C7-C8 176°; C4-C7-N9-H31 81°; C4-C7-O10-B11 -179°; C7-O10-B11-O12 -90° | 27.2 |

CN(C)C(F)(F)[C@]12CCO[C@H]1[C@H]2[Si](C)(C)C:

| conformer | shape | energy above the lowest (kJ/mol) |
| --- | --- | --- |
| 1 | C1-N2-C4-F5 56°; N2-C4-C7-C8 -62°; C11-C12-Si13-C14 24° | 0.0 |
| 2 | C1-N2-C4-F5 179°; N2-C4-C7-C8 46°; C11-C12-Si13-C14 -28° | 0.5 |
| 3 | C1-N2-C4-F5 -53°; N2-C4-C7-C8 45°; C11-C12-Si13-C14 24° | 3.4 |
| 4 | C1-N2-C4-F5 -75°; N2-C4-C7-C8 -87°; C11-C12-Si13-C14 17° | 4.8 |
| 5 | C1-N2-C4-F5 -174°; N2-C4-C7-C8 -77°; C11-C12-Si13-C14 142° | 15.7 |